Distorted molecules: calculated forces (eV/Å, ±0.009) and positions (Å); atoms in the order of the SMILES, hydrogens last

## CP(C)/C=C/[C@@H]1C[C@H]1P(C)C

Energy above the relaxed shape: 1.344 eV

C1: force (-3.616, 1.013, 0.723); at (0.768, 4.101, 0.537)
P2: force (0.396, 0.594, -2.080); at (-0.147, 2.933, 1.778)
C3: force (-2.504, 0.736, 0.491); at (-1.691, 3.887, 1.819)
C4: force (0.952, -2.242, 2.383); at (-0.670, 1.682, 0.556)
C5: force (-1.458, 1.804, -3.424); at (-0.483, 0.360, 0.918)
C6: force (3.752, -3.016, 6.692); at (-0.912, -0.709, -0.050)
C7: force (-0.575, 2.331, 3.134); at (-1.237, -2.117, 0.565)
C8: force (1.949, 0.489, -1.416); at (0.027, -1.975, -0.079)
P9: force (0.388, 0.263, 0.985); at (0.259, -2.787, -1.740)
C10: force (-1.424, -0.295, 0.126); at (1.773, -1.889, -2.297)
C11: force (0.141, 0.875, -0.540); at (1.040, -4.369, -1.146)
H12: force (2.210, -0.873, -0.546); at (1.649, 3.682, 0.221)
H13: force (0.731, -0.364, 1.301); at (0.117, 4.316, -0.381)
H14: force (0.263, -0.343, -0.387); at (0.901, 5.050, 1.084)
H15: force (1.421, 0.709, -0.698); at (-2.515, 3.345, 2.420)
H16: force (0.900, -0.307, 0.846); at (-2.192, 4.093, 0.823)
H17: force (-0.051, -0.853, -0.305); at (-1.541, 4.886, 2.306)
H18: force (-0.362, 0.549, -0.711); at (-1.167, 1.866, -0.363)
H19: force (0.378, -0.587, 0.907); at (0.026, 0.145, 1.815)
H20: force (-2.462, 1.607, -4.976); at (-1.287, -0.524, -0.918)
H21: force (-0.391, -0.714, -1.997); at (-1.218, -2.011, 1.714)
H22: force (-0.966, -0.852, -0.260); at (-2.019, -2.624, 0.089)
H23: force (-0.557, -0.013, -0.376); at (0.937, -1.917, 0.548)
H24: force (0.451, -0.539, -1.116); at (2.102, -2.351, -3.186)
H25: force (0.926, 0.079, 0.972); at (2.547, -1.934, -1.584)
H26: force (-0.075, 0.673, -0.027); at (1.509, -0.879, -2.531)
H27: force (0.265, -0.154, -0.062); at (1.346, -4.913, -2.032)
H28: force (-0.391, -0.502, 0.565); at (0.251, -4.928, -0.695)
H29: force (-0.290, -0.069, -0.203); at (1.885, -4.213, -0.462)

## O=CC(=O)/C=C/[C@@H](O)[C@H]1CO1

Energy above the relaxed shape: 0.213 eV

O1: force (-0.002, 0.026, 0.007); at (-3.366, -0.853, -2.317)
C2: force (0.006, -0.026, 0.000); at (-3.517, 0.204, -1.759)
C3: force (-0.016, -0.011, -0.018); at (-2.550, 0.738, -0.709)
O4: force (0.004, 0.008, 0.008); at (-2.803, 1.819, -0.213)
C5: force (0.018, 0.006, 0.032); at (-1.387, -0.101, -0.375)
C6: force (-0.030, -0.048, -0.027); at (-0.516, 0.302, 0.554)
C7: force (0.337, -0.263, -0.817); at (0.701, -0.471, 0.967)
O8: force (-2.428, -1.130, 5.285); at (0.895, -1.651, 0.189)
C9: force (-0.029, 0.084, 0.033); at (1.932, 0.406, 0.833)
C10: force (0.025, 0.003, 0.008); at (3.258, -0.179, 0.680)
O11: force (0.033, 0.057, 0.033); at (2.544, 0.345, -0.455)
H12: force (0.003, 0.005, -0.002); at (-4.367, 0.876, -1.959)
H13: force (0.007, 0.009, -0.005); at (-1.278, -1.044, -0.890)
H14: force (-0.004, -0.014, 0.013); at (-0.687, 1.253, 1.050)
H15: force (0.042, -0.266, -0.175); at (0.590, -0.740, 2.023)
H16: force (2.029, 1.546, -4.364); at (1.250, -1.429, -0.592)
H17: force (0.016, 0.010, 0.005); at (1.846, 1.406, 1.243)
H18: force (-0.004, -0.005, -0.005); at (4.126, 0.398, 0.967)
H19: force (-0.009, 0.010, -0.009); at (3.359, -1.256, 0.690)

## COC(=O)c1ncccc1Br

Energy above the relaxed shape: 2.064 eV

C1: force (-1.397, -6.808, -2.187); at (2.578, 1.005, 1.933)
O2: force (-0.843, -0.639, -0.535); at (1.275, 0.887, 1.366)
C3: force (2.753, -0.379, -0.444); at (1.211, -0.060, 0.425)
O4: force (-0.898, 0.542, 0.675); at (2.179, -0.730, 0.075)
C5: force (-2.258, 3.973, -1.055); at (-0.052, -0.205, -0.253)
N6: force (-1.045, -3.645, 1.067); at (-0.563, 1.152, -0.764)
C7: force (1.622, -0.049, -0.340); at (-1.816, 1.094, -1.260)
C8: force (0.030, -0.244, 0.473); at (-2.530, -0.118, -1.495)
C9: force (2.083, -0.342, 0.413); at (-2.065, -1.293, -0.977)
C10: force (-3.639, 5.155, -2.945); at (-0.747, -1.373, -0.313)
Br11: force (1.714, -4.696, 2.115); at (-0.258, -2.865, 0.339)
H12: force (0.137, 0.991, -0.359); at (2.851, 0.027, 2.392)
H13: force (2.657, 0.458, -2.711); at (3.194, 1.316, 1.207)
H14: force (-0.711, 5.655, 5.635); at (2.500, 1.721, 2.530)
H15: force (0.359, -0.474, 0.199); at (-2.247, 2.047, -1.605)
H16: force (-0.073, 0.334, 0.211); at (-3.438, -0.149, -2.083)
H17: force (-0.488, 0.169, -0.212); at (-2.528, -2.262, -1.084)

## CS(=O)(=O)NC(=S)NC1CC1

Energy above the relaxed shape: 1.137 eV

C1: force (-0.331, -0.399, 1.726); at (0.472, -2.528, 0.632)
S2: force (-2.555, 0.275, 5.785); at (-1.149, -2.273, -0.036)
O3: force (1.792, -2.207, -3.396); at (-1.845, -1.458, 1.062)
O4: force (1.003, 1.581, 0.376); at (-1.738, -3.510, -0.509)
N5: force (0.746, -1.001, -4.717); at (-0.915, -1.329, -1.262)
C6: force (-0.902, 0.741, 1.056); at (-0.306, -0.075, -1.353)
S7: force (0.292, -0.022, -0.137); at (0.479, 0.371, -2.719)
N8: force (-0.009, 0.268, 1.430); at (-0.575, 0.692, -0.290)
C9: force (-1.316, 0.453, 0.147); at (-0.063, 2.040, -0.189)
C10: force (0.080, 0.396, -4.010); at (0.251, 2.545, 1.278)
C11: force (-0.614, 3.350, 0.822); at (1.340, 2.258, 0.175)
H12: force (0.830, -0.406, -0.959); at (1.016, -3.130, -0.041)
H13: force (-0.273, 0.367, -0.543); at (0.373, -3.127, 1.561)
H14: force (-0.471, -0.240, -0.588); at (0.985, -1.598, 0.929)
H15: force (-0.696, 1.078, 1.678); at (-0.673, -1.890, -2.147)
H16: force (0.900, 0.082, -1.543); at (-1.187, 0.355, 0.506)
H17: force (1.050, -0.596, 1.097); at (-0.607, 2.713, -0.922)
H18: force (0.302, -0.457, 0.588); at (-0.073, 3.580, 1.373)
H19: force (-0.219, -0.550, 1.107); at (0.123, 1.807, 2.009)
H20: force (-0.465, -1.450, 0.096); at (1.824, 3.216, -0.166)
H21: force (0.857, -1.261, -0.017); at (1.978, 1.467, 0.402)

## N#CCC[C@@H](C#N)[N+](=O)[O-]

Energy above the relaxed shape: 0.340 eV

N1: force (-1.789, -0.148, 1.190); at (2.703, 1.618, -0.549)
C2: force (2.074, 0.246, -1.262); at (1.729, 1.531, 0.104)
C3: force (-1.009, 0.396, 0.871); at (0.505, 1.345, 0.854)
C4: force (-0.842, 0.092, 0.529); at (-0.564, 0.617, 0.041)
C5: force (0.126, -1.177, -1.221); at (-0.084, -0.750, -0.356)
C6: force (-1.889, 4.140, -5.830); at (0.206, -1.664, 0.741)
N7: force (2.053, -3.729, 6.247); at (0.514, -2.177, 1.666)
N8: force (-0.183, 0.659, -0.089); at (-1.149, -1.406, -1.233)
O9: force (-0.141, -0.804, 1.069); at (-1.237, -0.939, -2.374)
O10: force (0.257, 0.406, -0.842); at (-1.857, -2.247, -0.690)
H11: force (0.156, 0.140, -0.459); at (0.692, 0.792, 1.791)
H12: force (0.495, -0.299, -0.283); at (0.066, 2.309, 1.175)
H13: force (0.532, 0.013, -0.282); at (-1.480, 0.526, 0.659)
H14: force (0.264, 0.056, 0.153); at (-0.847, 1.142, -0.875)
H15: force (-0.104, 0.010, 0.213); at (0.787, -0.672, -1.017)

## CC(=O)N[C@@H]1CCC=C1S(C)(=O)=O

Energy above the relaxed shape: 1.125 eV

C1: force (-0.457, 0.021, -0.541); at (-3.369, 0.757, 0.997)
C2: force (-5.722, 0.164, -15.031); at (-1.907, 0.625, 1.339)
O3: force (5.828, -0.141, 17.174); at (-1.550, 0.615, 2.352)
N4: force (0.433, -0.060, -1.543); at (-1.061, 0.512, 0.283)
C5: force (-0.234, 0.074, -0.028); at (0.347, 0.278, 0.512)
C6: force (0.043, -0.035, -0.040); at (1.151, 1.531, 0.914)
C7: force (0.003, 0.037, 0.025); at (2.548, 1.333, 0.300)
C8: force (0.027, 0.010, -0.002); at (2.290, 0.388, -0.839)
C9: force (-0.003, -0.039, 0.034); at (1.084, -0.169, -0.730)
S10: force (-0.057, 0.014, 0.016); at (0.446, -1.288, -1.909)
C11: force (0.014, 0.032, 0.035); at (0.170, -2.759, -0.974)
O12: force (0.023, -0.005, -0.014); at (1.450, -1.550, -2.894)
O13: force (0.020, -0.027, -0.044); at (-0.843, -0.790, -2.316)
H14: force (-0.116, 0.006, -0.021); at (-3.544, 0.881, -0.069)
H15: force (0.011, 0.023, -0.002); at (-3.775, 1.609, 1.536)
H16: force (0.011, -0.001, -0.011); at (-3.887, -0.135, 1.344)
H17: force (0.091, -0.005, 0.001); at (-1.419, 0.411, -0.653)
H18: force (0.063, -0.046, 0.011); at (0.435, -0.480, 1.297)
H19: force (-0.009, -0.008, -0.004); at (0.667, 2.392, 0.453)
H20: force (0.024, 0.012, 0.015); at (1.156, 1.677, 1.990)
H21: force (0.005, -0.007, 0.000); at (3.006, 2.266, -0.027)
H22: force (0.014, -0.004, 0.004); at (3.239, 0.869, 1.007)
H23: force (-0.008, 0.005, -0.001); at (2.993, 0.157, -1.626)
H24: force (-0.006, -0.013, -0.017); at (-0.299, -3.465, -1.654)
H25: force (0.001, -0.004, -0.004); at (1.124, -3.138, -0.620)
H26: force (0.001, -0.001, -0.012); at (-0.500, -2.528, -0.149)

## N#CCCC[C@@H](Br)c1ccc(F)cc1

Energy above the relaxed shape: 0.548 eV

N1: force (-0.002, -0.026, -0.017); at (3.829, -0.384, -0.487)
C2: force (-0.034, 0.003, 0.074); at (3.383, 0.560, 0.010)
C3: force (1.503, -0.291, 1.206); at (2.768, 1.745, 0.622)
C4: force (-2.420, -0.421, 0.938); at (1.650, 2.283, -0.190)
C5: force (-0.111, 2.410, 1.376); at (0.557, 1.194, -0.542)
C6: force (-0.071, 0.467, -0.360); at (0.077, 0.360, 0.650)
Br7: force (0.093, 0.005, 0.041); at (-0.656, 1.546, 2.046)
C8: force (1.222, -0.566, 0.600); at (-0.964, -0.634, 0.249)
C9: force (0.189, 0.795, -0.620); at (-0.669, -1.988, 0.369)
C10: force (0.089, -3.169, 0.452); at (-1.564, -2.928, -0.104)
C11: force (0.253, 5.099, -0.116); at (-2.787, -2.593, -0.588)
F12: force (-0.896, -1.455, -0.418); at (-3.696, -3.432, -0.964)
C13: force (0.549, -3.396, 0.637); at (-3.096, -1.155, -0.721)
C14: force (-1.201, 0.893, -0.451); at (-2.172, -0.246, -0.282)
H15: force (-0.549, -0.398, 0.037); at (3.581, 2.497, 0.735)
H16: force (0.219, 0.261, -0.770); at (2.439, 1.462, 1.652)
H17: force (0.040, -0.363, -0.186); at (1.185, 3.097, 0.392)
H18: force (0.555, 0.389, -1.305); at (1.986, 2.728, -1.080)
H19: force (0.289, -0.948, -1.195); at (1.009, 0.525, -1.214)
H20: force (0.532, -0.786, 0.133); at (-0.291, 1.763, -0.992)
H21: force (-0.090, -0.026, 0.042); at (0.918, -0.141, 1.124)
H22: force (0.019, -0.034, 0.250); at (0.310, -2.303, 0.692)
H23: force (-0.017, 1.258, -0.074); at (-1.352, -4.029, -0.019)
H24: force (-0.486, 0.423, -0.340); at (-4.078, -0.915, -1.050)
H25: force (0.325, -0.124, 0.066); at (-2.464, 0.802, -0.336)

## CCNC(=O)NBr

Energy above the relaxed shape: 0.367 eV

C1: force (-0.055, 0.088, 0.051); at (0.265, -1.310, 1.403)
C2: force (-1.926, 4.772, 3.312); at (-0.298, -1.252, -0.007)
N3: force (-0.042, 0.106, 0.010); at (0.099, -0.050, -0.720)
C4: force (-0.018, 0.004, 0.026); at (-0.533, 1.116, -0.492)
O5: force (0.024, -0.001, -0.025); at (-1.480, 1.258, 0.259)
N6: force (-0.004, 0.016, 0.000); at (-0.127, 2.227, -1.264)
Br7: force (0.004, -0.001, 0.003); at (1.661, 2.349, -1.805)
H8: force (0.016, -0.011, 0.015); at (-0.089, -0.458, 1.980)
H9: force (0.013, -0.002, -0.011); at (1.353, -1.295, 1.389)
H10: force (-0.004, -0.020, 0.012); at (-0.060, -2.222, 1.901)
H11: force (2.008, -5.004, -3.449); at (0.000, -2.000, -0.525)
H12: force (-0.027, 0.074, 0.061); at (-1.385, -1.272, 0.022)
H13: force (0.008, -0.007, 0.000); at (0.915, -0.058, -1.304)
H14: force (0.003, -0.013, -0.005); at (-0.364, 3.074, -0.764)